Computed geometry (gas phase, Å, at the energy minimum)

CC(=O)NC(=N)C[Si](C)(C)C, C7H16N2OSi:

Rotational constants (GHz): 1.382, 0.642, 0.530

27
CC(=O)NC(=N)C[Si](C)(C)C C7H16N2OSi
C 2.9515 -2.4408 0.4993
C 1.8654 -1.4248 0.7602
O 0.9204 -1.6665 1.4840
N 2.0720 -0.2264 0.1212
C 1.3520 0.9774 0.1715
N 1.8811 1.9270 -0.5001
C 0.0617 1.0229 0.9125
Si -1.4118 0.5188 -0.1712
C -1.6633 1.8631 -1.4432
C -2.8974 0.3870 0.9483
C -1.0941 -1.1008 -1.0359
H 3.4268 -2.3063 -0.4700
H 2.5185 -3.4334 0.5649
H 3.7115 -2.3454 1.2740
H 2.9004 -0.1409 -0.4460
H 1.3093 2.7626 -0.4276
H -0.1104 2.0541 1.2272
H 0.0810 0.3772 1.7864
H -1.8955 2.8203 -0.9735
H -0.7689 1.9953 -2.0543
H -2.4880 1.6132 -2.1126
H -3.0822 1.3242 1.4752
H -2.7483 -0.3953 1.6934
H -3.7957 0.1417 0.3800
H -1.9419 -1.3561 -1.6741
H -0.2086 -1.0413 -1.6710
H -0.9455 -1.9069 -0.3184

CC(=O)NC(=N)Cc1ccc(C(F)(F)F)cc1, C11H11F3N2O:

Rotational constants (GHz): 0.913, 0.205, 0.190

28
CC(=O)NC(=N)Cc1ccc(C(F)(F)F)cc1 C11H11F3N2O
C -2.2232 -2.1801 -2.1886
C -1.8046 -0.8014 -2.6319
O -2.4723 -0.1208 -3.3837
N -0.6122 -0.3733 -2.0929
C -0.0355 0.9025 -2.2392
N -0.5023 1.8706 -2.9117
C 1.2653 1.0407 -1.4881
C 1.1103 0.7545 -0.0155
C 1.8277 -0.2670 0.6012
C 1.6620 -0.5371 1.9563
C 0.7697 0.2213 2.7006
C 0.5426 -0.0965 4.1482
F 1.6122 -0.6682 4.7101
F 0.2512 0.9967 4.8601
F -0.4823 -0.9481 4.3093
C 0.0448 1.2472 2.0985
C 0.2169 1.5096 0.7484
H -2.9484 -2.5675 -2.8955
H -2.6915 -2.1106 -1.2071
H -1.3755 -2.8590 -2.1163
H -0.1605 -0.9949 -1.4429
H -1.3757 1.5993 -3.3591
H 1.6094 2.0589 -1.6546
H 2.0020 0.3589 -1.9181
H 2.5312 -0.8514 0.0223
H 2.2277 -1.3262 2.4293
H -0.6435 1.8374 2.6856
H -0.3454 2.3042 0.2753